Vibrations of NCc1nsnc1F, C3H4FN3S (computed, gas phase, harmonic):

Harmonic vibrations (cm^-1): 33, 168, 181, 254, 317, 320, 534, 534, 587, 630, 707, 803, 859, 890, 905, 931, 1128, 1190, 1194, 1345, 1398, 1418, 1473, 1492, 1573, 1678, 3049, 3086, 3510, 3588
Zero-point energy: 51.1 kcal/mol
Entropy at 298.15 K (vibrations below 60 cm^-1 counted as 60): 360.9 J/(mol K)
Rotational constants (GHz): 2.620, 1.566, 0.991